Distorted molecules: calculated positions (Å) and forces (eV/Å, ±0.009); atoms in the order of the SMILES, hydrogens last

## CCC(=N)C(N)=O

Energy above the relaxed shape: 0.238 eV

atom x y z Fx Fy Fz
C1 -0.628 -1.240 1.802 -0.708 -0.201 -5.778
C2 0.098 -0.051 1.125 -0.066 -0.249 0.788
C3 -0.010 0.058 -0.369 -0.130 -0.218 0.188
N4 -0.642 -0.712 -1.161 -0.033 -0.053 -0.031
C5 0.730 1.234 -0.983 0.007 -0.009 0.051
N6 0.620 1.314 -2.322 -0.009 -0.007 -0.003
O7 1.358 2.011 -0.287 0.009 0.019 -0.011
H8 -1.703 -1.206 1.490 0.686 -0.025 0.603
H9 -0.530 -1.249 2.798 0.371 0.001 3.563
H10 -0.239 -2.183 1.337 -0.212 0.575 0.696
H11 -0.262 0.887 1.549 0.049 0.077 -0.036
H12 1.160 -0.079 1.375 0.029 0.077 -0.031
H13 -1.101 -1.467 -0.654 0.005 0.009 0.003
H14 1.079 2.061 -2.806 0.004 0.008 0.000
H15 0.078 0.621 -2.806 -0.002 -0.004 -0.001

## N[C@H]1C=C[C@H](OC(F)(F)F)C=C1

Energy above the relaxed shape: 4.558 eV

atom x y z Fx Fy Fz
N1 0.021 3.057 0.989 0.076 -6.499 8.927
C2 0.264 2.036 0.139 2.913 -0.849 -6.202
C3 1.272 1.013 0.637 0.209 -0.679 2.006
C4 1.100 -0.327 0.696 -3.653 1.136 -3.238
C5 -0.123 -1.064 -0.013 -0.900 6.344 -0.066
O6 0.209 -1.799 -1.147 0.808 -4.327 0.060
C7 0.057 -3.211 -0.886 -4.796 5.965 4.671
F8 0.467 -3.937 -1.756 1.990 -2.737 -3.825
F9 -1.304 -3.407 -0.635 0.162 -0.154 -1.687
F10 0.475 -3.491 0.322 2.453 -0.702 0.891
C11 -1.044 0.133 -0.734 -1.611 -6.540 0.835
C12 -0.942 1.393 -0.598 5.031 1.228 2.830
H13 -0.706 2.308 1.802 2.172 3.711 -2.123
H14 -0.483 3.763 0.718 -3.777 4.462 -2.191
H15 0.950 2.661 -0.663 -1.454 -1.752 0.710
H16 2.145 1.377 1.241 -0.908 0.117 -0.885
H17 1.697 -1.047 1.079 2.509 -1.462 1.501
H18 -0.700 -1.500 0.810 -0.042 -0.615 -0.879
H19 -1.979 -0.283 -1.258 1.658 0.407 0.640
H20 -1.561 1.995 -1.070 -2.840 2.948 -1.975

## NC(=O)CC(=O)O/N=C\CF

Energy above the relaxed shape: 2.873 eV

atom x y z Fx Fy Fz
N1 -1.907 1.586 -2.518 2.498 -0.499 2.858
C2 -2.368 1.058 -1.249 3.894 2.225 -1.137
O3 -3.468 0.769 -0.946 -2.382 -0.637 -0.470
C4 -1.320 1.090 -0.091 0.863 -3.946 -1.373
C5 0.194 0.638 -0.619 -1.635 0.994 1.193
O6 0.761 1.065 -1.588 -0.358 -0.684 0.860
O7 0.679 -0.209 0.345 -0.101 0.421 -0.384
N8 2.076 -0.598 0.181 -6.040 12.373 -15.127
C9 2.387 -1.260 0.999 5.210 -11.918 13.407
C10 1.575 -1.772 2.104 2.477 0.028 1.760
F11 2.257 -2.621 2.973 0.574 0.188 -0.407
H12 -0.905 1.593 -2.850 -1.374 -0.164 1.765
H13 -2.427 1.497 -3.308 -2.619 -0.457 -2.028
H14 -1.776 0.345 0.679 1.246 1.211 -1.333
H15 -1.223 2.018 0.381 0.114 1.564 0.355
H16 3.340 -1.668 0.875 1.815 -0.545 0.269
H17 0.815 -2.331 1.765 -3.074 -1.523 -1.284
H18 1.303 -0.948 2.673 -1.106 1.367 1.076

## COc1ccc([C@@H]2C(=O)NC(=O)[C@@H]2CO)cc1

Energy above the relaxed shape: 10.024 eV

atom x y z Fx Fy Fz
C1 -3.499 -0.602 3.412 -4.607 -3.413 -6.189
O2 -3.386 -0.329 1.970 -6.612 -1.003 2.076
C3 -2.286 -0.017 1.532 -0.562 2.077 -10.002
C4 -1.182 0.073 2.039 10.762 0.260 10.551
C5 0.157 0.442 1.542 -3.709 -0.081 -1.781
C6 0.200 0.677 0.192 -3.985 -2.212 2.367
C7 1.387 0.888 -0.420 7.918 3.030 -4.976
C8 1.306 2.083 -1.641 8.862 -32.844 -5.024
O9 1.036 3.000 -1.367 -9.344 32.238 7.266
N10 1.732 1.396 -2.750 0.296 -0.888 -2.043
C11 2.128 -0.022 -2.637 -2.515 8.485 4.414
O12 2.293 -0.617 -3.575 1.457 -5.233 -6.008
C13 2.236 -0.192 -1.213 -5.676 -2.913 1.763
C14 1.584 -1.518 -0.871 2.363 -4.261 3.285
O15 2.384 -2.732 -1.446 -2.084 -0.076 7.979
C16 -1.071 0.479 -0.573 10.314 2.349 -2.498
C17 -2.102 0.314 0.055 -11.853 -2.575 4.272
H18 -3.264 0.186 3.868 1.872 6.113 4.093
H19 -2.862 -1.364 3.454 2.266 -3.308 1.608
H20 -4.564 -0.869 3.470 0.672 -0.019 0.518
H21 -1.171 -0.133 3.236 0.300 0.454 -2.611
H22 0.990 0.583 2.170 0.640 -0.072 0.694
H23 2.245 1.364 0.149 -1.551 -0.387 0.374
H24 1.628 1.689 -3.705 0.003 0.583 -0.182
H25 3.210 -0.173 -1.015 3.963 -0.001 1.452
H26 1.631 -1.806 0.344 -0.318 1.215 -3.305
H27 0.566 -1.658 -1.218 -0.065 0.411 0.018
H28 2.445 -2.415 -2.236 1.076 2.092 -7.966
H29 -0.969 0.648 -1.621 -0.442 0.017 -0.610
H30 -3.057 0.279 -0.520 0.557 -0.036 0.467

## Cc1ccc(COCCN)cc1

Energy above the relaxed shape: 5.153 eV

atom x y z Fx Fy Fz
C1 2.179 -1.620 3.234 -1.687 3.795 0.480
C2 1.634 -0.626 2.226 -3.286 0.911 -1.819
C3 1.706 -0.771 0.780 6.078 -5.448 5.965
C4 1.231 0.101 -0.049 1.041 0.298 -8.599
C5 0.426 1.153 0.230 1.343 -3.106 0.564
C6 -0.149 1.880 -0.900 -1.663 1.079 3.478
O7 -0.768 1.192 -1.869 -0.096 -1.736 -1.942
C8 -1.956 0.463 -1.503 0.883 3.784 -0.652
C9 -2.307 -0.332 -2.656 1.530 -0.193 -5.803
N10 -1.282 -1.400 -3.101 -1.003 8.485 -8.569
C11 0.217 1.104 1.572 -6.852 7.680 0.501
C12 0.655 0.393 2.575 4.781 -4.728 -0.388
H13 3.123 -1.843 2.870 1.807 -1.152 -0.057
H14 2.222 -0.920 4.138 0.246 -1.780 -0.614
H15 1.461 -2.414 3.322 0.165 -0.542 0.346
H16 2.588 -1.620 0.615 -2.601 2.125 -0.710
H17 1.516 -0.074 -1.266 -0.800 0.425 3.292
H18 -0.810 2.506 -0.298 -0.651 1.200 -0.845
H19 0.636 2.382 -1.323 1.626 1.767 -1.272
H20 -2.614 1.351 -1.341 -0.577 -1.327 0.494
H21 -1.714 -0.107 -0.666 -0.126 -0.975 1.726
H22 -3.230 -0.819 -2.617 -1.436 -0.869 0.636
H23 -2.404 0.253 -3.673 0.060 -0.246 2.326
H24 -0.376 -0.946 -3.286 -0.779 -0.531 0.667
H25 -1.324 -1.884 -2.403 0.863 -7.703 9.604
H26 -0.631 1.938 1.976 2.018 -1.865 -1.143
H27 0.370 0.472 3.550 -0.884 0.651 2.335

## O[C@@H](C[SiH3])c1cccs1

Energy above the relaxed shape: 0.744 eV

atom x y z Fx Fy Fz
O1 0.222 -1.937 -1.736 0.233 0.961 -0.761
C2 -0.009 -0.560 -1.298 -1.620 -3.687 3.781
C3 -1.567 -0.478 -1.052 1.837 1.322 -2.948
Si4 -2.045 1.166 -0.351 -1.817 0.364 -0.403
C5 0.699 -0.422 0.019 1.392 2.077 0.528
C6 1.534 0.678 0.356 -1.117 -3.311 1.246
C7 2.010 0.529 1.690 0.161 1.535 0.259
C8 1.467 -0.526 2.355 1.591 0.404 1.921
S9 0.534 -1.468 1.401 -1.645 -0.985 -2.131
H10 1.176 -2.087 -1.854 -0.529 0.286 0.147
H11 0.334 0.217 -1.893 0.547 1.120 -1.750
H12 -1.918 -0.574 -2.107 -0.475 0.016 0.834
H13 -1.972 -1.248 -0.460 -0.064 -1.194 0.649
H14 -1.739 1.229 1.068 0.114 0.081 0.397
H15 -1.402 2.289 -1.064 0.079 -0.042 0.001
H16 -3.594 1.308 -0.535 1.277 -0.032 0.203
H17 1.823 1.444 -0.288 0.263 1.030 -1.010
H18 2.645 1.265 2.183 -0.107 -0.306 -0.199
H19 1.680 -0.855 3.386 -0.121 0.362 -0.766